Computed positions (Å), relaxed molecules. Atoms in the order of the SMILES, hydrogens last

Positions:
C1 -2.745 0.649 1.366
C2 -1.434 1.149 0.849
O3 -1.283 2.006 0.019
O4 -0.399 0.501 1.436
C5 0.888 0.843 0.922
N6 1.180 0.220 -0.328
C7 1.284 0.967 -1.468
O8 1.641 0.510 -2.533
C9 1.521 -1.191 -0.390
C10 0.572 -2.019 -1.233
Cl11 -1.063 -2.111 -0.521
H12 -2.930 -0.333 0.933
H13 -2.711 0.538 2.446
H14 -3.533 1.332 1.071
H15 1.579 0.501 1.688
H16 0.957 1.921 0.800
H17 1.008 2.016 -1.319
H18 2.513 -1.294 -0.836
H19 1.547 -1.575 0.628
H20 0.468 -1.595 -2.225
H21 0.940 -3.038 -1.303

Bonds of each atom but hydrogen, with their lengths:
C1: C2 1.495, H12 1.089, H13 1.086, H14 1.084
C2: C1 1.495, O3 1.203, O4 1.355
O3: C2 1.203
O4: C2 1.355, C5 1.427
C5: O4 1.427, N6 1.427, H15 1.087, H16 1.087
N6: C5 1.427, C7 1.367, C9 1.453
C7: N6 1.367, O8 1.213, H17 1.095
O8: C7 1.213
C9: N6 1.453, C10 1.516, H18 1.093, H19 1.088
C10: C9 1.516, Cl11 1.786, H20 1.084, H21 1.086
Cl11: C10 1.786

Double bonds: C2=O3, C7=O8

SMILES: CC(=O)OCN(C=O)CCCl

Positions:
C1 4.317 -0.350 -0.395
C2 2.900 -0.647 0.043
O3 2.646 -1.616 0.735
N4 1.971 0.247 -0.409
C5 0.574 0.308 -0.171
C6 -0.066 -0.622 0.554
C7 -1.516 -0.693 0.990
C8 -2.319 -1.525 -0.016
C9 -2.192 0.661 1.199
C10 -1.526 -1.431 2.334
C11 -0.018 1.535 -0.790
C12 0.366 1.917 -2.201
C13 -1.024 1.442 -1.898
H14 4.668 -1.179 -1.006
H15 4.415 0.575 -0.958
H16 4.946 -0.302 0.491
H17 2.326 1.002 -0.967
H18 0.545 -1.444 0.899
H19 -1.857 -2.501 -0.164
H20 -2.376 -1.026 -0.983
H21 -3.336 -1.678 0.348
H22 -3.166 0.509 1.666
H23 -2.351 1.193 0.264
H24 -1.597 1.293 1.859
H25 -2.548 -1.548 2.695
H26 -0.957 -0.878 3.083
H27 -1.080 -2.422 2.236
H28 -0.148 2.370 -0.114
H29 0.998 1.239 -2.756
H30 0.517 2.963 -2.417
H31 -1.828 2.163 -1.914
H32 -1.285 0.452 -2.240

Bonds of each atom but hydrogen, with their lengths:
C1: C2 1.513, H14 1.088, H15 1.087, H16 1.088
C2: C1 1.513, O3 1.218, N4 1.366
O3: C2 1.218
N4: C2 1.366, C5 1.418, H17 1.004
C5: N4 1.418, C6 1.342, C11 1.496
C6: C5 1.342, C7 1.516, H18 1.081
C7: C6 1.516, C8 1.533, C9 1.528, C10 1.533
C8: C7 1.533, H19 1.090, H20 1.090, H21 1.091
C9: C7 1.528, H22 1.091, H23 1.087, H24 1.090
C10: C7 1.533, H25 1.090, H26 1.091, H27 1.091
C11: C5 1.496, C12 1.511, C13 1.499, H28 1.082
C12: C11 1.511, C13 1.500, H29 1.080, H30 1.079
C13: C11 1.499, C12 1.500, H31 1.080, H32 1.079

Double bonds: C2=O3, C5=C6

C5=C6 E: N4 and C7 on opposite sides

SMILES: CC(=O)N/C(=C/C(C)(C)C)C1CC1

Positions:
C1 1.380 2.025 0.036
C2 0.249 1.614 -0.899
C3 -0.971 1.048 -0.194
O4 -1.444 2.033 0.710
C5 -0.719 -0.257 0.549
O6 -1.949 -0.525 1.229
C7 -0.351 -1.393 -0.358
C8 1.093 -1.719 -0.601
C9 0.255 -2.629 0.253
H10 1.017 2.727 0.782
H11 1.811 1.171 0.558
H12 2.181 2.503 -0.526
H13 0.599 0.884 -1.630
H14 -0.085 2.489 -1.459
H15 -1.745 0.838 -0.944
H16 -2.114 1.605 1.251
H17 0.077 -0.104 1.287
H18 -1.870 -1.380 1.658
H19 -1.036 -1.552 -1.182
H20 1.373 -2.063 -1.585
H21 1.833 -1.111 -0.105
H22 0.446 -2.618 1.318
H23 -0.029 -3.588 -0.148

Bonds of each atom but hydrogen, with their lengths:
C1: C2 1.524, H10 1.087, H11 1.090, H12 1.089
C2: C1 1.524, C3 1.518, H13 1.091, H14 1.091
C3: C2 1.518, O4 1.418, C5 1.523, H15 1.098
O4: C3 1.418, H16 0.962
C5: C3 1.523, O6 1.431, C7 1.500, H17 1.096
O6: C5 1.431, H18 0.960
C7: C5 1.500, C8 1.500, C9 1.506, H19 1.083
C8: C7 1.500, C9 1.503, H20 1.079, H21 1.079
C9: C7 1.506, C8 1.503, H22 1.082, H23 1.078

C3 [C@H]: H15, O4, C5 anticlockwise seen from C2
C5 [C@@H]: H17, O6, C7 clockwise seen from C3

SMILES: CC[C@H](O)[C@@H](O)C1CC1